A distorted molecule, computed positions (Å) and forces (eV/Å, ±0.009). Atoms in the order of the SMILES, hydrogens last

## C=C(/C=C\[C@H]1CO1)c1ccccc1

Energy above the relaxed shape: 0.559 eV

atom x y z Fx Fy Fz
C1 -0.806 1.233 -1.163 2.486 -1.722 1.812
C2 0.096 0.577 -0.320 -1.363 0.534 -1.323
C3 1.100 -0.372 -0.886 0.051 1.266 1.279
C4 0.904 -1.294 -1.804 -0.929 -1.049 -1.431
C5 -0.418 -1.589 -2.443 2.873 -1.632 -1.375
C6 -0.444 -1.858 -3.881 -1.039 -0.313 -1.093
O7 -0.487 -2.987 -2.998 -0.101 1.476 0.345
C8 0.083 0.761 1.183 0.254 -0.867 -3.896
C9 -0.249 1.959 1.675 -0.642 2.020 3.161
C10 -0.260 2.122 3.098 -0.249 0.078 -0.822
C11 0.053 1.067 3.931 0.164 -1.146 -1.443
C12 0.384 -0.191 3.329 0.030 1.076 1.649
C13 0.419 -0.309 1.962 0.581 -1.780 0.970
H14 -1.537 1.872 -0.752 -0.729 0.587 0.228
H15 -0.712 1.111 -2.222 -0.077 0.034 -0.367
H16 2.096 -0.294 -0.474 0.131 0.080 0.114
H17 1.732 -1.904 -2.182 -0.308 0.217 0.228
H18 -1.267 -1.244 -1.980 -1.885 0.519 0.993
H19 -1.378 -1.691 -4.485 0.845 -0.116 0.863
H20 0.445 -1.780 -4.509 0.029 0.042 0.427
H21 -0.531 2.801 1.069 0.108 0.017 -0.273
H22 -0.554 3.058 3.552 0.070 0.138 -0.195
H23 0.025 1.187 4.990 0.043 -0.038 0.484
H24 0.650 -1.001 4.004 -0.081 -0.019 -0.378
H25 0.719 -1.273 1.528 -0.260 0.596 0.045